Computed conformers (isolated molecules, atoms numbered as in the SMILES, hydrogens last, ±0.004 eV):

**COc1cccc(C[Si](C)(C)C)c1**

conformer,shape,energy above the lowest (eV)
1,C1-O2-C3-C4 0°; C6-C7-C8-Si9 89°; C7-C8-Si9-C10 -179°,0.000
2,C1-O2-C3-C4 179°; C6-C7-C8-Si9 -90°; C7-C8-Si9-C10 60°,0.000

**C#CC[C@H](Oc1nn[nH]n1)[Si](C)(C)C**

conformer,shape,energy above the lowest (eV)
1,C2-C3-C4-O5 -178°; C3-C4-O5-C6 151°; C4-O5-C6-N7 -6°; C3-C4-Si11-C12 -92°,0.000
2,C2-C3-C4-O5 63°; C3-C4-O5-C6 76°; C4-O5-C6-N7 1°; C3-C4-Si11-C12 -162°,0.002
3,C2-C3-C4-O5 -173°; C3-C4-O5-C6 80°; C4-O5-C6-N7 1°; C3-C4-Si11-C12 174°,0.005
4,C2-C3-C4-O5 -65°; C3-C4-O5-C6 139°; C4-O5-C6-N7 1°; C3-C4-Si11-C12 51°,0.024
5,C2-C3-C4-O5 -65°; C3-C4-O5-C6 138°; C4-O5-C6-N7 178°; C3-C4-Si11-C12 51°,0.039

**C=CO[C@H](/C=C\C1CCC1)c1cccs1**

conformer,shape,energy above the lowest (eV)
1,C1-C2-O3-C4 2°; C2-O3-C4-C5 -78°; O3-C4-C5-C6 139°; C5-C6-C7-C8 120°; O3-C4-C11-C12 -10°,0.000
2,C1-C2-O3-C4 2°; C2-O3-C4-C5 -75°; O3-C4-C5-C6 150°; C5-C6-C7-C8 -139°; O3-C4-C11-C12 -122°,0.021
3,C1-C2-O3-C4 -5°; C2-O3-C4-C5 -163°; O3-C4-C5-C6 146°; C5-C6-C7-C8 -143°; O3-C4-C11-C12 27°,0.049
4,C1-C2-O3-C4 -179°; C2-O3-C4-C5 -70°; O3-C4-C5-C6 127°; C5-C6-C7-C8 -130°; O3-C4-C11-C12 -19°,0.062
5,C1-C2-O3-C4 -2°; C2-O3-C4-C5 -165°; O3-C4-C5-C6 126°; C5-C6-C7-C8 -169°; O3-C4-C11-C12 -142°,0.086

**O=S(=O)(Nc1snnc1C#Cc1nnsn1)c1cccnn1**

conformer,shape,energy above the lowest (eV)
1,O1-S2-N4-C5 180°; S2-N4-C5-S6 -37°; O1-S2-C17-C18 -110°,0.000
2,O1-S2-N4-C5 180°; S2-N4-C5-S6 -39°; O1-S2-C17-C18 -110°,0.000
3,O1-S2-N4-C5 180°; S2-N4-C5-S6 -33°; O1-S2-C17-C18 -109°,0.001
4,O1-S2-N4-C5 178°; S2-N4-C5-S6 -55°; O1-S2-C17-C18 -116°,0.010
5,O1-S2-N4-C5 145°; S2-N4-C5-S6 -137°; O1-S2-C17-C18 -113°,0.144

**COC(=O)[C@H](O)C=O**

conformer,shape,energy above the lowest (eV)
1,C1-O2-C3-O4 1°; O2-C3-C5-O6 12°; C3-C5-O6-H13 -118°; C3-C5-C7-O8 127°; hydrogen bond O6-H···O8 2.05 Å,0.000
2,C1-O2-C3-O4 1°; O2-C3-C5-O6 -174°; C3-C5-O6-H13 -5°; C3-C5-C7-O8 -89°; hydrogen bond O6-H···O4 2.04 Å,0.003
3,C1-O2-C3-O4 4°; O2-C3-C5-O6 -160°; C3-C5-O6-H13 -21°; C3-C5-C7-O8 -19°; hydrogen bond O6-H···O4 2.12 Å,0.024
4,C1-O2-C3-O4 -1°; O2-C3-C5-O6 35°; C3-C5-O6-H13 -40°; C3-C5-C7-O8 -10°,0.127
5,C1-O2-C3-O4 0°; O2-C3-C5-O6 -27°; C3-C5-O6-H13 30°; C3-C5-C7-O8 -100°,0.164

**NS(=O)(=O)/C(Cl)=C/[C@H]1CCN[C@@H]1NC(=O)c1cc[nH]n1**

conformer,shape,energy above the lowest (eV)
1,H21-N1-S2-O3 170°; N1-S2-C5-Cl6 71°; C5-C7-C8-C9 148°; N11-C12-N13-C14 158°; C12-N13-C14-O15 -11°; hydrogen bond N1-H···O15 2.06 Å,0.000
2,H21-N1-S2-O3 35°; N1-S2-C5-Cl6 162°; C5-C7-C8-C9 139°; N11-C12-N13-C14 158°; C12-N13-C14-O15 -9°; hydrogen bond N1-H···O15 2.10 Å,0.069
3,H21-N1-S2-O3 47°; N1-S2-C5-Cl6 -62°; C5-C7-C8-C9 136°; N11-C12-N13-C14 73°; C12-N13-C14-O15 2°,0.074
4,H21-N1-S2-O3 -122°; N1-S2-C5-Cl6 -67°; C5-C7-C8-C9 -64°; N11-C12-N13-C14 179°; C12-N13-C14-O15 8°,0.107
5,H21-N1-S2-O3 -1°; N1-S2-C5-Cl6 -62°; C5-C7-C8-C9 85°; N11-C12-N13-C14 175°; C12-N13-C14-O15 5°,0.142